# Computed conformers (isolated molecules, atoms numbered as in the SMILES, hydrogens last, from a machine-learned potential, ±0.1 kcal/mol)

## CN(C)[C@](O)(SC(F)(F)F)c1nnco1

conformer: shape, energy above the lowest (kcal/mol)
- 1: C1-N2-C4-O5 -74°; N2-C4-O5-H22 136°; N2-C4-S6-C7 158°; C4-S6-C7-F8 47°; N2-C4-C11-N12 -127°; hydrogen bond O5-H···N12 2.11 Å, 0.00
- 2: C1-N2-C4-O5 52°; N2-C4-O5-H22 144°; N2-C4-S6-C7 -176°; C4-S6-C7-F8 -52°; N2-C4-C11-N12 -130°; hydrogen bond O5-H···N12 2.15 Å, 0.44
- 3: C1-N2-C4-O5 -73°; N2-C4-O5-H22 135°; N2-C4-S6-C7 -43°; C4-S6-C7-F8 70°; N2-C4-C11-N12 -134°; hydrogen bond O5-H···N12 2.05 Å, 0.82
- 4: C1-N2-C4-O5 -177°; N2-C4-O5-H22 141°; N2-C4-S6-C7 -172°; C4-S6-C7-F8 -170°; N2-C4-C11-N12 -124°; hydrogen bond O5-H···N12 2.10 Å, 2.64
- 5: C1-N2-C4-O5 179°; N2-C4-O5-H22 -56°; N2-C4-S6-C7 52°; C4-S6-C7-F8 -78°; N2-C4-C11-N12 2°, 2.89

## NCC/C=C/C(=O)CC=O

- 1: H11-N1-C2-C3 -67°; N1-C2-C3-C4 65°; C2-C3-C4-C5 -117°; C4-C5-C6-O7 -177°; C5-C6-C8-C9 -80°, 0.00
- 2: H11-N1-C2-C3 -67°; N1-C2-C3-C4 62°; C2-C3-C4-C5 -111°; C4-C5-C6-O7 179°; C5-C6-C8-C9 -72°, 0.57
- 3: H11-N1-C2-C3 175°; N1-C2-C3-C4 -176°; C2-C3-C4-C5 -117°; C4-C5-C6-O7 -173°; C5-C6-C8-C9 -81°, 0.73
- 4: H11-N1-C2-C3 68°; N1-C2-C3-C4 -179°; C2-C3-C4-C5 -122°; C4-C5-C6-O7 172°; C5-C6-C8-C9 81°, 0.91
- 5: H11-N1-C2-C3 179°; N1-C2-C3-C4 67°; C2-C3-C4-C5 -112°; C4-C5-C6-O7 -179°; C5-C6-C8-C9 -179°, 1.13